A relaxed molecule: calculated positions (Å); atoms in no particular order

H1: at (0.956, -1.758, 0.261)
C2: at (-1.704, -0.661, -2.022)
F3: at (-1.752, -0.963, -3.364)
C4: at (1.049, 0.990, -0.167)
H5: at (-1.803, -1.599, -1.471)
H6: at (0.872, 1.861, 0.469)
O7: at (-1.184, 0.093, 0.405)
H8: at (-2.553, -0.014, -1.799)
C9: at (2.007, 0.055, 0.522)
H10: at (-1.835, 0.243, 2.299)
C11: at (-0.248, 0.343, -0.552)
C12: at (-1.015, 0.638, 1.711)
H13: at (1.500, 1.357, -1.088)
N14: at (-0.460, -0.017, -1.746)
C15: at (1.835, -1.260, 0.650)
H16: at (2.906, 0.514, 0.913)
H17: at (2.577, -1.873, 1.137)
H18: at (-0.069, 0.327, 2.149)
H19: at (-1.081, 1.725, 1.690)

Bonds of each atom but hydrogen, with their lengths:
C2: F3 1.376, H5 1.092, H8 1.090, N14 1.428
F3: C2 1.376
C4: H6 1.093, C9 1.506, C11 1.500, H13 1.089
O7: C11 1.362, C12 1.425
C9: C4 1.506, C15 1.332, H16 1.082
C11: C4 1.500, O7 1.362, N14 1.265
C12: O7 1.425, H10 1.084, H18 1.088, H19 1.089
N14: C2 1.428, C11 1.265
C15: H1 1.083, C9 1.332, H17 1.079

Double bonds: C9=C15, C11=N14

C11=N14 Z: O7 and C2 on the same side

SMILES: C=CC/C(=N/CF)OC

Atoms in the order of the SMILES: C15, C9, C4, C11, N14, C2, F3, O7, C12